Isomers, calculated (isolated molecules, 298.15 K)

C9H9N5O (±0.7 kcal/mol)

| isomer | relative enthalpy (kcal/mol) |
| --- | --- |
| N[C@H](/C=C/c1ccnnn1)c1ccno1 | 110.5 |
| O/N=C/N1CCc2c1ccc1n[nH]nc21 | 75.0 |
| CNc1cccc(C(=O)c2nnn[nH]2)c1 | 51.5 |
| NCc1ccc(C(N)=O)c2nnncc12 | 42.9 |
| O=C(Cn1ccnn1)Nc1cccnc1 | 39.4 |
| O=C(Nc1ccccc1)Nc1cnn[nH]1 | 26.2 |
| O=C(Nc1cc[nH]c1)Nc1cnccn1 | 12.1 |
| O=C(Nc1cc[nH]c1)Nc1ccncn1 | 5.0 |
| O=C(Nc1ccccc1)Nc1ncn[nH]1 | 3.8 |
| O=C(Nc1ccccc1)Nc1nc[nH]n1 | 3.7 |
| CC(=O)Nc1nc(C)c2ncncc2n1 | 0.0 |

C12H15FN4O6 (±0.3 kcal/mol)

| isomer | relative enthalpy (kcal/mol) |
| --- | --- |
| O=C(C[C@H]1[C@H](CO)[C@H](NO)OC[C@@H]1F)c1nccnc1[N+](=O)[O-] | 2.4 |
| O=C(C[C@H]1[C@H](CO)[C@@H](NO)OC[C@H]1F)c1nccnc1[N+](=O)[O-] | 1.9 |
| O=C(C[C@H]1[C@@H](CO)[C@H](NO)OC[C@H]1F)c1nccnc1[N+](=O)[O-] | 1.1 |
| O=C(C[C@H]1[C@H](CO)[C@H](NO)OC[C@H]1F)c1nccnc1[N+](=O)[O-] | 0.0 |

C9H17F2N3O2 (±0.3 kcal/mol)

| isomer | relative enthalpy (kcal/mol) |
| --- | --- |
| C[C@]1(C(F)(F)NNCCO)CC[C@H]1C(N)=O | 0.3 |
| C[C@]1(C(F)(F)NNCCO)CC[C@@H]1C(N)=O | 0.0 |